**Computed isomers (isolated molecules, 298.15 K)**

C15H14N4O3S2 (±4 kJ/mol):

isomer: ΔH relative to the lowest isomer listed (kJ/mol)
C#C[C@@]1(NC(=O)Cn2nc(O)c(Sc3ccccc3)n2)COSC1: 184.6
CS[C@@H]1S[C@@]2(O)C[C@H](C(=O)Oc3ccncn3)[C@H]2c2cnncc21: 0.0

C10H8ClNO2S (±3 kJ/mol):

C[S@@](=O)c1cc(-c2ccc(Cl)cc2)no1: 312.6
CS(=O)(=O)c1ccc2ccc(Cl)cc2n1: 109.2
CS(=O)(=O)c1ccc2ccc(Cl)nc2c1: 99.2
O=C1NC(=O)[C@@H](c2ccc(Cl)cc2)[C@@H]1S: 0.0

C8H10N2 (±1.9 kJ/mol):

C#Cc1cc(C(C)C)[nH]n1: 176.6
C#Cc1cc(C(C)C)n[nH]1: 171.5
CC#Cc1cc(CC)[nH]n1: 163.0
CC#Cc1cc(CC)n[nH]1: 156.9
C=Cc1cc(C2CC2)n[nH]1: 150.4
C=Cc1cc(C(=C)C)[nH]n1: 104.2
Nc1cncc(C2CC2)c1: 61.7
C=Cc1cccc(N)c1N: 0.0